Geometry of C[C@@H]1CC[C@](F)(CN)C[C@]1(C)S(C)(=O)=O, C10H20FNO2S, calculated (gas phase, Å, at the energy minimum)

Rotational constants (GHz): 0.842, 0.421, 0.364

35
C10H20FNO2S
C -2.180 -0.567 -1.429
C -0.821 -1.175 -1.073
C -0.944 -2.037 0.191
C -1.188 -1.202 1.442
C -0.088 -0.182 1.654
F 1.099 -0.900 1.934
C -0.345 0.676 2.880
N 0.776 1.575 3.124
C 0.152 0.662 0.413
C 0.334 -0.156 -0.871
C 1.682 -0.882 -0.934
S 0.305 1.002 -2.273
C 1.853 1.863 -2.216
O -0.715 1.991 -2.054
O 0.288 0.224 -3.482
H -2.488 0.208 -0.730
H -2.931 -1.357 -1.413
H -2.176 -0.126 -2.422
H -0.523 -1.822 -1.901
H -0.048 -2.639 0.337
H -1.769 -2.736 0.049
H -1.246 -1.840 2.324
H -2.137 -0.667 1.364
H -0.560 -0.001 3.715
H -1.239 1.273 2.698
H 1.584 1.037 3.406
H 0.560 2.207 3.882
H 1.017 1.297 0.599
H -0.707 1.323 0.294
H 1.685 -1.727 -0.254
H 1.866 -1.245 -1.944
H 2.499 -0.230 -0.629
H 1.973 2.340 -1.248
H 2.671 1.189 -2.441
H 1.760 2.620 -2.993